Computed bonds broken and formed (isolated molecules, 298.15 K, bond dissociation enthalpies in kJ/mol, ±1.9 kJ/mol)

COCCC(C)Cl + F -> COCCF + CCCl; broken C-C in COCCC(C)Cl 375.1, F-H in F 570.3; formed C-F in COCCF 470.2, C-H in CCCl 407.4; ΔH 945.4 - 877.6 = 67.8 kJ/mol